Reaction thermochemistry (computed, isolated molecules, 298.15 K, ±3 kJ/mol)

reaction: type | ΔH (kJ/mol) | Gibbs energy of reaction (kJ/mol)
Cc1cccc(O)c1 + O=NO -> Cc1cccc(ON=O)c1 + O: reverse of the hydrolysis of the nitrite | -5.9 | -2.7
CC(C)(C)c1c(Cl)ccnc1[N+](=O)[O-] + Cl -> CC(C)(C)c1cccnc1[N+](=O)[O-] + ClCl: reverse of the chlorination of the aromatic ring | 91.3 | 87.4